# Geometry, calculated (isolated molecules, Å, at the energy minimum)

## C[C@@H]1CNCCC[C@@H]2C[C@@H](C(N)=O)NC[C@H]21, C12H23N3O

39
C12H23N3O
C 1.364 -0.544 1.173
C -1.245 0.043 -2.404
H 0.182 1.771 1.774
O 2.308 4.084 0.754
C -1.935 -2.027 -0.363
C -2.661 -0.393 -2.062
C -0.456 0.735 -0.020
H 3.841 3.298 2.605
H 1.896 -1.489 1.255
H 0.468 -3.404 0.110
H 2.946 0.093 0.076
H -0.032 2.822 0.389
H -1.261 2.010 -1.543
H 1.984 1.937 -0.663
H -2.552 -2.807 0.088
C 1.825 1.766 0.405
C 2.519 2.935 1.100
H -2.971 -1.144 -2.804
N 2.364 0.462 0.814
H 3.500 1.606 2.268
N 3.329 2.585 2.122
H 0.644 -0.991 -0.768
N -2.791 -0.891 -0.696
H -0.873 -3.828 1.171
C -0.129 -3.060 0.959
H -0.594 -0.834 -2.430
C -0.807 -1.728 0.637
H 0.526 -2.995 1.825
C -0.643 1.109 -1.496
H -3.755 -1.134 -0.530
C 0.202 -0.658 0.181
H -1.285 -1.348 1.547
H -1.500 -2.473 -1.267
H -1.443 0.698 0.434
C 0.330 1.840 0.694
H 0.329 1.388 -1.916
H -3.335 0.460 -2.163
H 0.973 -0.319 2.169
H -1.261 0.424 -3.427

Rotational constants (GHz): 0.949, 0.323, 0.261

## C[C@@H]1CNCCC[C@@H]2C[C@H](C(N)=O)NC[C@H]21, C12H23N3O

39
C12H23N3O
H -1.920 1.090 -1.653
H -1.455 1.848 0.158
N -2.346 -0.410 1.566
H -2.600 1.609 2.208
C -3.084 -0.402 0.304
C 0.121 0.422 0.429
N 3.369 -2.804 -0.628
C 0.031 0.317 -1.096
H -3.930 -1.080 0.425
C -0.195 2.724 1.602
H -0.965 3.418 1.943
H 2.889 -2.730 0.251
H 0.424 2.472 2.463
H -3.028 -1.234 -1.645
C -1.809 0.871 2.004
H -1.716 -1.770 -0.620
H 0.426 3.252 0.880
H -3.508 0.590 0.089
H 2.804 0.243 -1.562
C 0.938 -0.813 -1.576
N 2.371 -0.535 0.379
C -1.397 0.132 -1.633
H -1.303 -0.167 -2.680
H -2.931 -0.785 2.296
C -2.290 -0.890 -0.917
H -0.190 -0.544 0.833
O 3.616 -1.894 -2.692
H 0.955 -0.859 -2.665
H -1.277 0.697 2.943
H 0.553 -1.769 -1.206
H 1.664 0.652 1.924
C 2.371 -0.641 -1.077
C 1.576 0.605 0.838
H 3.786 -3.668 -0.921
C -0.846 1.488 0.989
H 3.326 -0.410 0.694
H 1.963 1.550 0.430
C 3.189 -1.830 -1.554
H 0.417 1.254 -1.522

Rotational constants (GHz): 0.902, 0.322, 0.281

## C[C@@H]1CNCCC[C@H]2C[C@@H](C(N)=O)NC[C@@H]21, C12H23N3O

39
C12H23N3O
C -0.547 0.517 -0.113
H 1.544 0.759 -0.422
H -1.881 1.164 -1.688
H -1.332 -1.042 -2.219
C -0.894 1.762 0.733
H 1.365 -0.087 -2.702
C -0.852 0.816 -1.588
H -1.760 2.391 2.577
H 1.017 2.450 1.520
H 0.482 -2.253 1.748
H -1.234 -0.288 0.177
N 0.035 -2.062 -4.376
H -0.160 3.725 1.237
C 0.652 -1.303 2.261
O 1.765 -2.864 -3.151
N -0.687 0.679 3.016
H -1.495 -1.026 2.092
C 1.433 -0.332 1.384
H -0.601 -1.295 -4.502
H 2.062 -1.615 -0.906
N -0.672 -0.319 -2.490
C 0.891 -0.023 -0.013
H 1.286 -1.530 3.120
C -1.519 1.441 2.094
H -2.473 0.922 1.908
H 1.543 0.590 1.950
H 0.389 -2.052 -0.601
H -0.918 -1.278 3.719
H -0.202 1.625 -1.938
C 0.888 -2.038 -3.323
H 0.682 2.995 -0.125
C 1.040 -1.237 -0.935
C 0.676 -0.872 -2.365
H -0.989 0.872 3.957
H 0.194 -2.735 -5.102
H 2.439 -0.737 1.247
C 0.233 2.785 0.846
C -0.688 -0.767 2.783
H -1.710 2.259 0.192

Rotational constants (GHz): 0.994, 0.313, 0.271

## C[C@@H]1CNCCC[C@H]2C[C@H](C(N)=O)NC[C@@H]21, C12H23N3O

39
C12H23N3O
C 1.386 -2.323 -0.468
H 0.574 -2.573 -1.149
C -1.869 0.544 -0.223
C 0.842 -1.719 0.823
H 3.167 4.281 -1.665
C 0.586 2.362 -0.709
H -0.345 1.332 -2.337
H -0.349 2.895 -0.515
H 2.073 0.583 1.744
N -1.501 -2.574 0.644
H -2.250 1.166 -1.038
H 2.067 -1.646 -0.982
H 2.359 0.401 0.028
N 2.605 3.637 -1.142
H 0.101 -3.628 1.440
C -2.881 -0.575 0.011
C -0.261 -2.598 1.413
H -0.438 -2.293 2.454
H 0.676 2.390 1.331
H -3.434 -2.156 1.328
C -0.458 0.061 -0.582
H 1.932 -3.242 -0.253
H 2.834 3.362 -0.202
H -1.902 -3.497 0.632
H 1.652 -1.725 1.563
N 1.265 2.089 0.568
C 0.394 -0.256 0.681
O 0.951 3.645 -2.698
H -2.198 -1.110 1.991
H -3.047 -1.108 -0.928
H -3.836 -0.121 0.290
C 0.262 1.078 -1.470
C -2.522 -1.611 1.073
H 1.189 0.646 -1.856
H -0.575 -0.850 -1.166
C 1.392 3.287 -1.619
H -0.214 -0.022 1.563
C 1.602 0.680 0.764
H -1.827 1.190 0.661

Rotational constants (GHz): 0.997, 0.321, 0.279

## C#C[C@@H]1O[C@H]1C=O, C5H4O2

11
C5H4O2
C -2.745 -0.577 0.567
C -1.618 -0.155 0.528
O 2.780 -0.822 -0.960
H 0.206 -0.489 -1.489
H 2.465 0.734 0.294
H 0.202 0.483 1.474
C 0.604 0.073 -0.655
H -3.740 -0.946 0.594
C -0.266 0.344 0.506
C 2.072 -0.010 -0.421
O 0.039 1.365 -0.437

Rotational constants (GHz): 8.314, 1.419, 1.293